Distorted molecules: computed positions (Å) and forces (eV/Å, ±0.009); atoms in the order of the SMILES, hydrogens last

O[C@@H](/C=C/c1ccc(F)cc1)Cc1ccccc1:

Energy above the relaxed shape: 8.61 eV

atom,x (Å),y (Å),z (Å),Fx (eV/Å),Fy (eV/Å),Fz (eV/Å)
O1,-0.42,0.62,-1.55,-1.62,-3.60,-4.30
C2,-0.26,0.88,-0.31,-11.85,-5.18,3.62
C3,-0.60,-0.52,0.47,1.34,6.70,5.27
C4,-0.86,-1.68,0.04,-1.55,-3.08,-5.38
C5,-1.30,-2.89,0.69,1.89,0.49,4.48
C6,-0.98,-3.08,2.10,1.65,2.48,-2.21
C7,-1.07,-4.29,2.66,-3.97,-2.71,-4.82
C8,-1.87,-5.25,1.96,2.48,2.40,-2.60
F9,-2.27,-6.32,2.57,-0.55,-1.50,0.66
C10,-2.08,-5.08,0.51,-2.12,-9.57,9.06
C11,-1.84,-3.98,0.07,1.81,11.35,-9.17
C12,0.81,1.37,0.17,16.24,3.32,1.40
C13,1.53,2.72,-0.53,-5.95,-6.11,6.72
C14,0.93,3.76,-0.04,-2.93,7.74,0.51
C15,1.05,4.96,-0.81,1.61,1.78,-0.70
C16,1.91,5.02,-2.05,-2.14,-7.73,5.38
C17,2.51,3.72,-2.43,-2.78,5.18,3.39
C18,2.26,2.70,-1.54,4.94,-1.24,-7.95
H19,0.02,1.25,-2.00,2.11,3.02,-3.05
H20,-1.13,1.53,0.03,0.32,-0.29,0.08
H21,-0.59,-0.25,1.65,-0.12,-0.92,-2.67
H22,-0.87,-1.71,-1.13,0.01,-0.20,1.96
H23,-0.44,-2.34,2.72,-0.64,0.03,-0.84
H24,-1.15,-4.45,3.61,0.76,-0.66,5.72
H25,-2.65,-5.83,0.09,-0.94,-1.63,-1.43
H26,-2.04,-3.71,-1.06,0.23,-0.97,2.01
H27,1.75,0.62,0.08,-1.81,0.83,-0.47
H28,0.99,1.51,1.18,-1.06,0.53,1.98
H29,0.23,3.91,0.82,0.94,-0.99,-0.76
H30,0.61,5.92,-0.34,0.66,-1.54,-1.24
H31,2.14,5.80,-2.56,0.83,4.77,-2.75
H32,3.14,3.87,-3.22,1.51,-1.01,-1.81
H33,2.60,1.78,-1.91,0.69,-1.69,-0.09

NC(=O)CS(=O)(=O)O:

Energy above the relaxed shape: 3.83 eV

atom,x (Å),y (Å),z (Å),Fx (eV/Å),Fy (eV/Å),Fz (eV/Å)
N1,1.90,-0.60,0.75,-1.12,-9.30,-5.37
C2,0.72,-0.12,0.84,-3.24,-0.85,-5.29
O3,0.59,0.95,1.20,-1.14,8.09,4.93
C4,-0.49,-0.55,-0.07,1.35,-5.29,8.08
S5,-1.13,0.42,-1.16,-11.99,1.46,3.04
O6,-0.15,0.98,-1.88,4.71,2.40,-4.48
O7,-2.42,-0.18,-1.69,4.73,1.78,1.17
O8,-1.68,1.51,-0.02,1.50,0.22,-0.37
H9,1.90,-1.63,0.31,0.86,3.16,1.65
H10,2.55,-0.30,1.31,4.14,1.68,3.31
H11,-0.20,-1.36,-0.55,1.53,-4.06,-2.76
H12,-1.14,-1.11,0.76,0.25,1.83,-2.08
H13,-0.89,1.80,0.60,-1.58,-1.14,-1.82

C=C[C@@H](N/C=C\CCl)NC(C)=O:

Energy above the relaxed shape: 0.64 eV

atom,x (Å),y (Å),z (Å),Fx (eV/Å),Fy (eV/Å),Fz (eV/Å)
C1,-1.65,-1.45,-2.29,0.01,-0.27,-0.14
C2,-0.62,-1.37,-1.45,-0.93,1.37,0.14
C3,-0.48,-0.09,-0.59,7.70,-6.98,1.18
N4,-0.20,-0.61,0.80,-0.65,0.98,-0.94
C5,-0.22,0.36,1.79,-0.04,-0.04,0.25
C6,-0.35,0.11,3.10,0.01,0.05,0.00
C7,-0.46,-1.27,3.62,0.00,0.00,0.01
Cl8,-2.05,-2.05,3.20,-0.01,-0.01,0.00
N9,0.82,0.54,-0.96,-1.49,0.83,-0.35
C10,0.79,1.58,-1.84,0.35,-0.07,0.11
C11,2.13,2.16,-2.22,0.00,0.02,-0.08
O12,-0.26,2.03,-2.28,-0.08,0.00,0.01
H13,-1.79,-2.31,-2.92,-0.04,0.00,-0.04
H14,-2.36,-0.64,-2.37,-0.01,-0.01,-0.02
H15,0.10,-2.18,-1.38,0.08,0.30,0.24
H16,-1.20,0.53,-0.69,-4.60,4.05,-0.57
H17,-0.76,-1.43,1.03,-0.09,0.02,-0.02
H18,-0.09,1.38,1.43,0.01,-0.02,0.02
H19,-0.38,0.94,3.79,0.02,-0.01,0.02
H20,0.29,-1.93,3.19,0.01,-0.01,0.00
H21,-0.40,-1.31,4.71,0.00,0.00,0.00
H22,1.71,0.14,-0.70,-0.27,-0.22,0.18
H23,2.25,2.06,-3.29,0.02,0.01,0.00
H24,2.96,1.68,-1.71,0.00,-0.01,0.00
H25,2.13,3.22,-1.98,0.00,0.00,0.00